Computed geometry and vibrations of CN(C)CNS(=O)(=O)c1cccc(CN)c1, C10H17N3O2S (gas phase, Å, at the energy minimum)

33
C10H17N3O2S
C -2.433 0.865 0.027
C -1.172 0.659 0.579
N -0.498 -1.959 0.370
C -0.151 1.588 0.407
H 0.805 1.418 0.883
H 1.289 -1.004 -0.098
O 0.330 -0.608 2.245
H 2.621 -2.300 1.332
H -0.104 5.326 0.421
H 0.102 -4.546 -0.162
H 2.828 -4.027 1.004
C 2.113 -3.207 1.013
H -3.222 0.148 0.205
N 1.588 -3.028 -0.332
H 1.327 -3.432 1.744
H 0.461 -1.741 -1.481
H 1.660 -5.047 -0.833
C -2.657 2.016 -0.718
N 0.222 5.106 -0.511
H 0.959 5.761 -0.730
C -0.377 2.739 -0.344
H -3.633 2.194 -1.146
H -1.814 3.846 -1.473
H 1.522 3.536 0.181
H 0.561 -4.078 -1.817
C -1.637 2.943 -0.906
H 1.171 3.582 -1.540
O -2.083 -1.241 2.079
S -0.856 -0.825 1.481
C 0.936 -4.236 -0.805
C 0.736 -1.878 -0.436
H -1.325 -2.310 -0.088
C 0.733 3.738 -0.551

Vibrational wavenumbers, cm⁻¹: 25, 28, 29, 38, 96, 114, 140, 171, 193, 207, 244, 260, 264, 274, 291, 324, 357, 394, 413, 435, 441, 480, 486, 510, 560, 603, 617, 627, 702, 714, 809, 833, 851, 854, 875, 926, 950, 999, 1008, 1010, 1017, 1038, 1073, 1080, 1087, 1106, 1121, 1123, 1180, 1184, 1191, 1197, 1225, 1244, 1289, 1328, 1336, 1341, 1365, 1398, 1408, 1418, 1442, 1449, 1466, 1469, 1484, 1487, 1501, 1510, 1512, 1518, 1529, 1627, 1646, 1661, 2970, 2996, 3000, 3057, 3061, 3074, 3089, 3121, 3126, 3133, 3188, 3190, 3204, 3210, 3504, 3594, 3594
Zero-point energy: 173.4 kcal/mol
Entropy at 298.15 K (vibrations below 60 cm^-1 counted as 60): 546.6 J/(mol K)
Rotational constants (GHz): 0.814, 0.259, 0.234